# Computed reaction energies (isolated molecules, 298.15 K, from a machine-learned potential, ±4 kJ/mol)

reaction	reaction enthalpy (kJ/mol)	ΔG (kJ/mol)
C=CC(N=C=O)c1ccc(Cl)cc1 + hydrogen chloride, Cl → CC(Cl)C(N=C=O)c1ccc(Cl)cc1	-78.0	-32.0
C=CC(N=C=O)c1ccc(Cl)cc1 + nitric acid, O[N+](=O)[O-] → C=CC(N=C=O)c1ccc(Cl)cc1[N+](=O)[O-] + water, O	-109.4	-102.0
C=CC(N=C=O)c1ccc(Cl)cc1 + chlorine, ClCl → C=CC(N=C=O)c1ccc(Cl)cc1Cl + hydrogen chloride, Cl	-119.0	-116.5
C=CC(N=C=O)c1ccc(Cl)cc1 + hydrogen chloride, Cl → O=C=NC(CCCl)c1ccc(Cl)cc1	-68.8	-23.2
CC(=O)CNC(=O)c1cccc(S(C)(=O)=O)c1 + nitric acid, O[N+](=O)[O-] → CC(=O)CNC(=O)c1cc(S(C)(=O)=O)ccc1[N+](=O)[O-] + water, O	-96.2	-89.4
CC(=O)CNC(=O)c1cccc(S(C)(=O)=O)c1 + chlorine, ClCl → CC(=O)C(Cl)NC(=O)c1cccc(S(C)(=O)=O)c1 + hydrogen chloride, Cl	-117.6	-113.5
CC(=O)CNC(=O)c1cccc(S(C)(=O)=O)c1 + chlorine, ClCl → CS(=O)(=O)c1cccc(C(=O)NCC(=O)CCl)c1 + hydrogen chloride, Cl	-98.4	-92.3
CC(=O)CNC(=O)c1cccc(S(C)(=O)=O)c1 + water, O → CC(O)(O)CNC(=O)c1cccc(S(C)(=O)=O)c1	-29.8	25.0